Calculated electron affinities of radicals (isolated molecules, 298.15 K, ±0.03 eV)

radical: anion, electron affinity (eV)
O=C([N]Cc1ccccc1)NC[N+](=O)[O-]: O=C([N-]Cc1ccccc1)NC[N+](=O)[O-], 3.192
O=C([N]C[N+](=O)[O-])NCc1ccccc1: O=C([N-]C[N+](=O)[O-])NCc1ccccc1, 3.482